## Calculated conformers (isolated molecules, atoms numbered as in the SMILES, hydrogens last, from a machine-learned potential, ±0.4 kJ/mol)

### C[C@@H](C1CCCCC1)[C@@H]1CSC[C@@H](C(F)(F)F)C1

conformer: shape, relative energy (kJ/mol)
1: C1-C2-C3-C4 -62°; C1-C2-C9-C10 62°; C12-C13-C14-F15 -171°; C2 on C3 equatorial; C2 on C9 equatorial; C14 on C13 axial, 0.0
2: C1-C2-C3-C4 -57°; C1-C2-C9-C10 56°; C12-C13-C14-F15 -62°, 4.6
3: C1-C2-C3-C4 38°; C1-C2-C9-C10 -76°; C12-C13-C14-F15 179°, 9.8
4: C1-C2-C3-C4 174°; C1-C2-C9-C10 59°; C12-C13-C14-F15 -51°; C2 on C3 equatorial; C2 on C9 equatorial; C14 on C13 axial, 9.9
5: C1-C2-C3-C4 -139°; C1-C2-C9-C10 -175°; C12-C13-C14-F15 -51°; C2 on C3 equatorial; C2 on C9 equatorial; C14 on C13 axial, 14.6

### CC(=O)N[C@@H](C#CC(=O)O)c1nnc(NC/C=N/O)o1

1: C1-C2-N4-C5 177°; C2-N4-C5-C6 93°; C7-C8-O10-H26 -1°; N4-C5-C11-N12 -2°; N13-C14-N15-C16 -145°; hydrogen bond O10-H···N18 2.00 Å, 0.0
2: C1-C2-N4-C5 170°; C2-N4-C5-C6 113°; C7-C8-O10-H26 180°; N4-C5-C11-N12 -8°; N13-C14-N15-C16 -11°, 4.9
3: C1-C2-N4-C5 -23°; C2-N4-C5-C6 157°; C7-C8-O10-H26 -180°; N4-C5-C11-N12 107°; N13-C14-N15-C16 -141°; hydrogen bond O19-H···O3 1.85 Å, 5.3
4: C1-C2-N4-C5 166°; C2-N4-C5-C6 137°; C7-C8-O10-H26 -3°; N4-C5-C11-N12 6°; N13-C14-N15-C16 -137°; hydrogen bond O10-H···N18 1.91 Å, 6.7
5: C1-C2-N4-C5 173°; C2-N4-C5-C6 97°; C7-C8-O10-H26 -180°; N4-C5-C11-N12 -9°; N13-C14-N15-C16 20°, 7.1

### C#CC(C)(C)CC1CC1

1: C2-C3-C6-C7 -60°; C3-C6-C7-C8 -162°, 0.0
2: C2-C3-C6-C7 -64°; C3-C6-C7-C8 156°, 2.2
3: C2-C3-C6-C7 -179°; C3-C6-C7-C8 160°, 3.1
4: C2-C3-C6-C7 63°; C3-C6-C7-C8 64°, 20.3

### C=C(C)[C@@H]1N[C@@H]1C(C)=O

1: C1-C2-C4-N5 -17°; N5-C6-C7-C8 174°; hydrogen bond N5-H···O9 2.27 Å, 0.0
2: C1-C2-C4-N5 165°; N5-C6-C7-C8 176°; hydrogen bond N5-H···O9 2.30 Å, 4.0
3: C1-C2-C4-N5 125°; N5-C6-C7-C8 -2°, 6.5
4: C1-C2-C4-N5 -28°; N5-C6-C7-C8 -3°, 12.4
5: C1-C2-C4-N5 171°; N5-C6-C7-C8 178°, 16.3

### C=C(C)[C@@H]1N[C@H]1C(C)=O

1: C1-C2-C4-N5 -10°; N5-C6-C7-C8 -165°; hydrogen bond N5-H···O9 2.28 Å, 0.0
2: C1-C2-C4-N5 109°; N5-C6-C7-C8 -164°; hydrogen bond N5-H···O9 2.28 Å, 5.5
3: C1-C2-C4-N5 147°; N5-C6-C7-C8 -163°; hydrogen bond N5-H···O9 2.28 Å, 9.0
4: C1-C2-C4-N5 -19°; N5-C6-C7-C8 27°, 12.6
5: C1-C2-C4-N5 100°; N5-C6-C7-C8 15°, 15.8

### C=CCCC(O)(O)COC

1: C1-C2-C3-C4 121°; C2-C3-C4-C5 -67°; C3-C4-C5-O6 -52°; C4-C5-O6-H18 -163°; C4-C5-O7-H19 -61°; hydrogen bond O6-H···O9 2.17 Å, 0.0
2: C1-C2-C3-C4 121°; C2-C3-C4-C5 174°; C3-C4-C5-O6 -55°; C4-C5-O6-H18 163°; C4-C5-O7-H19 69°; hydrogen bond O6-H···O9 2.12 Å, 5.7
3: C1-C2-C3-C4 129°; C2-C3-C4-C5 -83°; C3-C4-C5-O6 -60°; C4-C5-O6-H18 171°; C4-C5-O7-H19 -167°; hydrogen bond O6-H···O9 2.27 Å; hydrogen bond O7-H···O9 2.18 Å, 5.9
4: C1-C2-C3-C4 -118°; C2-C3-C4-C5 -174°; C3-C4-C5-O6 175°; C4-C5-O6-H18 -70°; C4-C5-O7-H19 -166°; hydrogen bond O7-H···O9 2.10 Å, 7.1
5: C1-C2-C3-C4 120°; C2-C3-C4-C5 80°; C3-C4-C5-O6 61°; C4-C5-O6-H18 -76°; C4-C5-O7-H19 -163°; hydrogen bond O7-H···O9 2.09 Å, 11.3